## Computed geometry and vibrations (gas phase, Å, at the energy minimum)

### C1CC[C@@H]2[C@H](C1)C[C@@H]1OCNCC[C@@H]21, C12H21NO

Vibrational wavenumbers, cm⁻¹: 71, 83, 129, 167, 221, 227, 258, 280, 336, 375, 391, 412, 413, 473, 487, 504, 561, 582, 624, 674, 692, 782, 799, 822, 868, 880, 903, 912, 932, 946, 980, 992, 1016, 1022, 1045, 1059, 1069, 1081, 1095, 1107, 1118, 1125, 1153, 1168, 1177, 1198, 1201, 1214, 1256, 1268, 1272, 1285, 1290, 1296, 1314, 1337, 1341, 1350, 1358, 1370, 1376, 1379, 1386, 1389, 1394, 1404, 1409, 1413, 1426, 1486, 1489, 1490, 1495, 1497, 1504, 1508, 1511, 1511, 2950, 2995, 3009, 3013, 3015, 3017, 3019, 3025, 3027, 3035, 3043, 3052, 3059, 3063, 3064, 3075, 3079, 3087, 3107, 3120, 3562
Zero-point energy: 848 kJ/mol
Entropy at 298.15 K (vibrations below 60 cm^-1 counted as 60): 444.0 J/(mol K)
Rotational constants (GHz): 1.528, 0.430, 0.390

35
C12H21NO
C -2.2313 2.0543 1.6440
C -2.7791 0.6325 1.6454
C -2.0334 -0.2081 0.6183
C -0.5298 -0.2782 0.8962
C 0.0828 1.1213 1.1188
C -0.7483 2.0521 1.9963
C 0.3831 1.5879 -0.3048
C 1.0445 0.3524 -0.8897
O 1.0620 0.3774 -2.3019
C 1.9543 -0.5857 -2.8524
N 1.7428 -1.9602 -2.5125
C 2.1045 -2.3731 -1.1628
C 1.0987 -2.0594 -0.0369
C 0.2380 -0.8365 -0.3250
H -2.7752 2.6789 2.3540
H -2.3839 2.4948 0.6544
H -2.6555 0.1962 2.6419
H -3.8481 0.6328 1.4278
H -2.4330 -1.2243 0.5763
H -2.1963 0.2283 -0.3718
H -0.3744 -0.9035 1.7802
H 1.0519 0.9814 1.6115
H -0.3395 3.0637 1.9455
H -0.6465 1.7269 3.0360
H -0.5329 1.8025 -0.8590
H 1.0226 2.4687 -0.3472
H 2.0802 0.3033 -0.5201
H 1.8541 -0.4612 -3.9276
H 2.9762 -0.3336 -2.5492
H 0.8281 -2.2819 -2.7937
H 2.3093 -3.4442 -1.1747
H 3.0557 -1.8846 -0.9463
H 1.6569 -1.9032 0.8911
H 0.4476 -2.9191 0.1382
H -0.4860 -1.0987 -1.1003

### O=[N+]([O-])[C@@H]1CCc2c(ccc3nnccc23)C1, C12H11N3O2

Vibrational wavenumbers, cm⁻¹: 21, 44, 99, 129, 141, 176, 220, 235, 286, 300, 354, 398, 435, 451, 486, 515, 532, 551, 567, 623, 673, 699, 726, 750, 787, 793, 843, 852, 868, 879, 919, 936, 958, 990, 995, 1010, 1035, 1057, 1094, 1108, 1122, 1145, 1168, 1180, 1215, 1227, 1256, 1288, 1292, 1313, 1318, 1343, 1358, 1387, 1394, 1415, 1427, 1437, 1483, 1490, 1496, 1510, 1522, 1593, 1612, 1628, 1663, 3023, 3043, 3060, 3079, 3088, 3107, 3123, 3178, 3197, 3214, 3215
Zero-point energy: 575 kJ/mol
Entropy at 298.15 K (vibrations below 60 cm^-1 counted as 60): 473.2 J/(mol K)
Rotational constants (GHz): 1.403, 0.247, 0.219

28
C12H11N3O2
O 3.7940 0.9740 2.0427
N 3.5853 -0.1414 1.5905
O 4.3337 -1.0999 1.7033
C 2.3041 -0.3469 0.8371
C 2.2147 0.6376 -0.3119
C 0.9852 0.3067 -1.1486
C -0.2460 0.0601 -0.3124
C -0.1753 -0.1523 1.0449
C -1.3593 -0.3757 1.8045
C -2.5894 -0.3924 1.2192
C -2.6927 -0.1940 -0.1807
N -3.9440 -0.2338 -0.7169
N -4.1096 -0.0683 -1.9976
C -3.0277 0.1404 -2.7883
C -1.7379 0.1970 -2.3241
C -1.5265 0.0270 -0.9463
C 1.1377 -0.1514 1.7867
H 2.3587 -1.3723 0.4783
H 3.1130 0.5926 -0.9269
H 2.1399 1.6441 0.0995
H 1.1835 -0.5754 -1.7649
H 0.7989 1.1283 -1.8410
H -1.2637 -0.5362 2.8705
H -3.4972 -0.5592 1.7801
H -3.2590 0.2623 -3.8364
H -0.9206 0.3638 -3.0104
H 1.1290 -0.9360 2.5446
H 1.2710 0.8012 2.3044